Computed deprotonation enthalpies of Fc1cn[nH]c1Br (isolated molecules, 298.15 K, from a machine-learned potential, ±1.8 kJ/mol):

ion formed: atom, deprotonation enthalpy (kJ/mol)
- Fc1cn[n-]c1Br: N, 1415